**Reaction enthalpies from bond strengths, computed (gas phase, 298.15 K, bond dissociation enthalpies in kJ/mol, from a machine-learned potential, ±2 kJ/mol)**

NNC1CCCCCO1 + N (ammonia) → NN (hydrazine) + NC1CCCCCO1: ΔH 30.3 kJ/mol
  broken: N-N in NNC1CCCCCO1 284.5, N-H in N (ammonia) 448.6
  formed: N-N in NN (hydrazine) 273.5, N-H in NC1CCCCCO1 429.3